## Tautomeric equilibria (calculated, isolated molecules, 298.15 K, ±0.3 to 1 kcal/mol)

tautomer A: tautomer B, ΔH (A to B) (kcal/mol), ΔG (A to B) (kcal/mol), B at equilibrium (%)
- C=Cc1cscc1O: C=CC1=CSCC1=O, -1.4, -1.6, 94
- COC(=O)c1cc(OC(C)=O)cc(C(F)(F)F)n1: C=C(O)Oc1cc(C(=O)OC)nc(C(F)(F)F)c1, 24.7, 25.2, <1
- CSc1nc(N(C)C(=O)c2nc(N)oc2C(CO)OCF)ns1: CSc1nc(N(C)C(=O)c2[nH]c(=N)oc2C(CO)OCF)ns1, 14.6, 15.4, <1
- O=C(O)Cc1cnco1: OC(O)=Cc1cnco1, 16.9, 17.4, <1
- C#CCCC(=O)S: C#CCC=C(O)S, 17.9, 18.0, <1
- C#CCCC(=O)S: C#CCCC(O)=S, 4.9, 5.4, <1
- C#CC=CC(=O)COC(F)(F)F: C#CC=CC(O)=COC(F)(F)F, 5.3, 5.7, <1